## Computed geometry (isolated molecules, Å, at the energy minimum)

### CO/C(CC(C)(C)C)=N\CC1CC1, C11H21NO

34
CO/C(CC(C)(C)C)=N\CC1CC1
H -0.330 -3.023 0.117
H 0.631 -3.804 -2.076
H -1.207 0.711 -1.224
H -1.034 -0.715 3.526
H 1.261 -0.817 -2.495
H -1.088 0.867 1.972
C 0.434 -2.431 -0.395
C 0.430 -2.762 -1.867
C -1.367 1.629 -0.666
C -0.529 -2.079 -2.795
H 0.707 -0.395 3.712
C 0.945 -1.777 -2.873
H 0.069 -2.028 3.972
C -0.034 -1.123 3.382
H -1.405 3.207 1.557
H 0.634 1.109 2.108
C 1.107 1.976 -0.460
C 0.082 -0.613 1.017
H 0.340 3.449 1.714
H -2.314 1.551 -0.128
H -0.973 -2.660 -3.589
H -1.451 2.459 -1.371
H 1.313 1.051 -0.991
C -0.462 3.222 1.008
O 0.181 -1.522 2.036
H 1.934 2.178 0.224
C -0.214 1.888 0.301
H -1.159 -1.314 -2.368
H -0.509 4.033 0.280
H 1.499 -2.153 -3.719
H 1.064 2.794 -1.181
N 0.202 -1.011 -0.177
H 1.394 -2.718 0.045
C -0.153 0.821 1.404

Rotational constants (GHz): 0.919, 0.561, 0.392

### C=C/C=C(\OC(C)=O)C(=O)CC=C, C10H12O3

25
C=C/C=C(\OC(C)=O)C(=O)CC=C
H -0.163 0.803 -3.713
O -0.672 -2.355 -0.348
H 0.395 1.706 2.226
H -0.864 0.225 -2.105
C 1.160 0.587 0.534
H -2.762 -0.209 3.009
C 1.183 1.676 1.487
C -2.038 -0.229 1.006
C 2.131 2.622 1.471
H 1.211 -2.602 -1.926
H 2.129 3.431 2.186
H -3.006 -1.717 2.137
C -0.071 0.173 -2.840
H -4.022 -0.310 1.746
O -2.276 0.209 -0.084
H 1.747 -0.639 -3.471
H 2.221 -1.402 -1.139
C -3.032 -0.633 2.045
C 0.187 -1.505 -0.462
C 0.985 -0.626 -2.700
O -0.764 -0.415 1.467
C 0.223 -0.372 0.500
H 1.946 0.551 -0.208
H 2.926 2.606 0.737
C 1.227 -1.575 -1.557

Rotational constants (GHz): 0.808, 0.739, 0.484